## Calculated effects of one substituent (gas phase, 298.15 K, ±0.02 eV)

### Bond dissociation enthalpy

substituent: molecule | product | bond dissociation enthalpy (eV)
- aminomethyl: NCc1ccc(Cc2ccccc2)s1 | NCc1c[c]c(Cc2ccccc2)s1 + [H] | 4.989
- methylthio: CSc1ccc(Cc2ccccc2)s1 | CSc1c[c]c(Cc2ccccc2)s1 + [H] | 4.987
- chloro: Clc1ccc(Cc2ccccc2)s1 | Clc1c[c]c(Cc2ccccc2)s1 + [H] | 4.997
- ethyl: CCc1ccc(Cc2ccccc2)s1 | CCc1c[c]c(Cc2ccccc2)s1 + [H] | 4.991
- cyclopropyl: c1ccc(Cc2ccc(C3CC3)s2)cc1 | [c]1cc(C2CC2)sc1Cc1ccccc1 + [H] | 4.989

substituent: molecule | product | bond dissociation enthalpy (eV)
- acetyl: CC(=O)CC(N)CC=O | CC(=O)CC(N)C[C]=O + [H] | 3.877
- aminomethyl: NCCC(N)CC=O | NCCC(N)C[C]=O + [H] | 3.845
- cyclopropyl: NC(CC=O)CC1CC1 | NC(C[C]=O)CC1CC1 + [H] | 3.882
- H: CC(N)CC=O | CC(N)C[C]=O + [H] | 3.883
- isopropyl: CC(C)CC(N)CC=O | CC(C)CC(N)C[C]=O + [H] | 3.863

### Deprotonation enthalpy

substituent: molecule | product | deprotonation enthalpy (eV)
- propargyl: C#CCCC(O)CF | C#CCCC([O-])CF | 15.790
- hydroxymethyl: OCCC(O)CF | [O-]C(CF)CCO | 15.460
- acetyl: CC(=O)CC(O)CF | CC(=O)CC([O-])CF | 15.590
- benzyl: OC(CF)CCc1ccccc1 | [O-]C(CF)CCc1ccccc1 | 15.819
- ethyl: CCCC(O)CF | CCCC([O-])CF | 15.958